Enthalpies of isomers of C5H11NO3S (computed, gas phase, 298.15 K, ±0.2 kcal/mol)

isomer: relative enthalpy (kcal/mol)
- CC(=O)NC[C@@H](O)[C@H](O)S: 2.6
- CC(=O)NC[C@@H](O)[C@@H](O)S: 0.0